**Computed geometry (isolated molecules, Å, at the energy minimum)**

O=C[C@H](CO)CC(F)F, C5H8F2O2:

Rotational constants (GHz): 2.696, 1.007, 0.818

17
O=C[C@H](CO)CC(F)F C5H8F2O2
O -2.14 0.87 1.51
C -1.80 0.18 0.57
C -0.39 -0.29 0.33
C 0.53 0.17 1.46
O 0.63 1.58 1.51
C 0.07 0.20 -1.05
C 1.00 -0.76 -1.74
F 2.08 -1.04 -0.96
F 0.36 -1.95 -1.96
H -2.54 -0.13 -0.18
H -0.44 -1.38 0.32
H 0.17 -0.23 2.41
H 1.54 -0.21 1.29
H -0.22 1.90 1.83
H 0.56 1.16 -0.95
H -0.78 0.33 -1.72
H 1.36 -0.40 -2.69

O=C[C@H](CO)C[SiH3], C4H10O2Si:

Rotational constants (GHz): 2.862, 1.605, 1.447

17
O=C[C@H](CO)C[SiH3] C4H10O2Si
O 0.18 -1.57 -1.92
C 0.67 -1.47 -0.81
C -0.07 -0.95 0.39
C -1.51 -0.60 0.05
O -1.57 0.43 -0.92
C 0.72 0.22 1.01
Si 0.74 1.87 0.08
H 1.72 -1.76 -0.64
H -0.07 -1.78 1.11
H -2.03 -1.49 -0.30
H -2.02 -0.23 0.93
H -1.25 0.05 -1.74
H 1.76 -0.08 1.14
H 0.34 0.41 2.02
H 1.00 1.67 -1.36
H 1.88 2.62 0.64
H -0.48 2.67 0.30

O=C[C@H](CO)Cc1ccc(Cl)cc1, C10H11ClO2:

Rotational constants (GHz): 1.990, 0.266, 0.257

24
O=C[C@H](CO)Cc1ccc(Cl)cc1 C10H11ClO2
O -0.82 2.99 -1.11
C -0.67 1.81 -0.86
C -1.01 1.19 0.46
C -1.55 2.22 1.44
O -2.73 2.84 0.98
C 0.22 0.46 1.04
C 0.67 -0.72 0.21
C 1.86 -0.68 -0.52
C 2.26 -1.76 -1.29
C 1.46 -2.89 -1.34
Cl 1.96 -4.25 -2.29
C 0.27 -2.96 -0.62
C -0.12 -1.87 0.14
H -0.24 1.14 -1.63
H -1.79 0.44 0.26
H -1.80 1.73 2.38
H -0.77 2.96 1.65
H -2.48 3.37 0.22
H 1.04 1.17 1.14
H -0.04 0.12 2.04
H 2.48 0.20 -0.48
H 3.19 -1.73 -1.85
H -0.33 -3.85 -0.67
H -1.04 -1.92 0.70

O=CCC(CO)CO, C5H10O3:

Rotational constants (GHz): 2.352, 1.934, 1.669

18
O=CCC(CO)CO C5H10O3
O 0.03 -0.03 -2.42
C 0.97 -0.02 -1.64
C 1.02 0.87 -0.42
C 0.07 0.49 0.72
C -1.41 0.61 0.38
O -1.90 -0.42 -0.47
C 0.41 -0.90 1.26
O 0.41 -1.88 0.23
H 1.85 -0.64 -1.84
H 2.04 0.88 -0.05
H 0.77 1.88 -0.76
H 0.25 1.20 1.53
H -1.99 0.52 1.30
H -1.62 1.60 -0.05
H -1.56 -0.23 -1.36
H 1.41 -0.91 1.68
H -0.30 -1.17 2.05
H -0.48 -1.87 -0.14

O=CC[C@H](CO)Cc1ccccc1, C11H14O2:

Rotational constants (GHz): 1.549, 0.423, 0.392

27
O=CC[C@H](CO)Cc1ccccc1 C11H14O2
O -0.61 -2.51 -2.23
C -1.42 -2.07 -1.45
C -1.09 -1.42 -0.14
C 0.40 -1.33 0.17
C 0.92 -2.62 0.79
O 0.52 -3.78 0.10
C 0.71 -0.16 1.11
C 0.39 1.19 0.52
C 1.09 1.66 -0.59
C 0.78 2.89 -1.16
C -0.24 3.67 -0.63
C -0.95 3.21 0.48
C -0.64 1.97 1.04
H -2.50 -2.13 -1.69
H -1.63 -1.96 0.65
H -1.55 -0.42 -0.18
H 0.92 -1.16 -0.77
H 2.01 -2.56 0.87
H 0.53 -2.72 1.80
H 0.62 -3.62 -0.85
H 0.16 -0.29 2.05
H 1.77 -0.20 1.37
H 1.89 1.06 -1.00
H 1.34 3.24 -2.01
H -0.49 4.62 -1.07
H -1.75 3.80 0.90
H -1.19 1.62 1.91

O=[N+]([O-])[C@H](CO)CB(O)O, C3H8BNO5:

Rotational constants (GHz): 2.364, 0.827, 0.726

18
O=[N+]([O-])[C@H](CO)CB(O)O C3H8BNO5
O 2.25 -1.28 -0.05
N 1.29 -0.64 -0.47
O 1.15 -0.29 -1.62
C 0.22 -0.29 0.55
C -0.15 -1.56 1.30
O 0.81 -1.98 2.24
C -0.95 0.36 -0.16
B -0.54 1.65 -0.98
O 0.39 2.47 -0.42
O -1.11 2.02 -2.16
H 0.72 0.41 1.22
H -1.06 -1.35 1.86
H -0.39 -2.35 0.58
H 1.64 -2.07 1.76
H -1.66 0.67 0.62
H -1.47 -0.37 -0.78
H 0.58 3.23 -0.97
H -1.72 1.38 -2.52